Computed conformers (gas phase, atoms numbered as in the SMILES, hydrogens last, ±0.1 kcal/mol)

O=C(N[C@H]1CCC[C@H](NCC2CCC2)C1)[C@H]1CCNCO1:

conformer	shape	ΔE (kcal/mol)
1	O1-C2-N3-C4 0°; C2-N3-C4-C5 162°; C7-C8-N9-C10 180°; C8-N9-C10-C11 -167°; N9-C10-C11-C12 76°; N3 on C4 equatorial; N9 on C8 axial; C2 on C16 equatorial	0.00
2	O1-C2-N3-C4 2°; C2-N3-C4-C5 80°; C7-C8-N9-C10 65°; C8-N9-C10-C11 74°; N9-C10-C11-C12 68°; N3 on C4 equatorial; N9 on C8 axial; C2 on C16 equatorial	2.44

O=C(N[C@H]1CCC[C@H](NCC2CCC2)C1)[C@@H]1CCNCO1:

conformer	shape	ΔE (kcal/mol)
1	O1-C2-N3-C4 -2°; C2-N3-C4-C5 159°; C7-C8-N9-C10 -179°; C8-N9-C10-C11 -177°; N9-C10-C11-C12 -70°; N3 on C4 equatorial; N9 on C8 axial; C2 on C16 axial	0.00
2	O1-C2-N3-C4 0°; C2-N3-C4-C5 157°; C7-C8-N9-C10 139°; C8-N9-C10-C11 62°; N9-C10-C11-C12 174°; N3 on C4 axial; N9 on C8 equatorial; C2 on C16 axial	2.80
3	O1-C2-N3-C4 1°; C2-N3-C4-C5 81°; C7-C8-N9-C10 176°; C8-N9-C10-C11 -168°; N9-C10-C11-C12 -51°; N3 on C4 axial; N9 on C8 equatorial; C2 on C16 axial	3.22
4	O1-C2-N3-C4 4°; C2-N3-C4-C5 87°; C7-C8-N9-C10 68°; C8-N9-C10-C11 77°; N9-C10-C11-C12 167°; N3 on C4 equatorial; N9 on C8 axial; C2 on C16 axial	3.47
5	O1-C2-N3-C4 -2°; C2-N3-C4-C5 -65°; C7-C8-N9-C10 176°; C8-N9-C10-C11 -69°; N9-C10-C11-C12 81°; N3 on C4 axial; N9 on C8 equatorial; C2 on C16 axial; hydrogen bond N3-H···O21 2.14 Å	6.39

O=C(N[C@H]1CCC[C@@H](NCC2CCC2)C1)[C@H]1CCNCO1:

conformer	shape	ΔE (kcal/mol)
1	O1-C2-N3-C4 -1°; C2-N3-C4-C5 121°; C7-C8-N9-C10 -63°; C8-N9-C10-C11 -174°; N9-C10-C11-C12 71°	0.00
2	O1-C2-N3-C4 2°; C2-N3-C4-C5 108°; C7-C8-N9-C10 -68°; C8-N9-C10-C11 -175°; N9-C10-C11-C12 -169°	2.60
3	O1-C2-N3-C4 -3°; C2-N3-C4-C5 144°; C7-C8-N9-C10 -67°; C8-N9-C10-C11 -170°; N9-C10-C11-C12 74°	2.62
4	O1-C2-N3-C4 -3°; C2-N3-C4-C5 143°; C7-C8-N9-C10 -169°; C8-N9-C10-C11 177°; N9-C10-C11-C12 -170°	4.34
5	O1-C2-N3-C4 -8°; C2-N3-C4-C5 160°; C7-C8-N9-C10 47°; C8-N9-C10-C11 59°; N9-C10-C11-C12 63°	6.55